# Computed reaction enthalpies from bond strengths (gas phase, 298.15 K, bond dissociation enthalpies in kJ/mol, from a machine-learned potential, ±2 kJ/mol)

CCCCC=[N+]=[N-] + Cl (hydrogen chloride) → CCCC(Cl)C=[N+]=[N-] + [H][H] (hydrogen)
Broken: C-H in CCCCC=[N+]=[N-] 308.1, Cl-H in Cl (hydrogen chloride) 431.1
Formed: C-Cl in CCCC(Cl)C=[N+]=[N-] 250.8, H-H in [H][H] (hydrogen) 435.4
ΔH = 739.2 - 686.2 = 53.0 kJ/mol

CC=C(C1CC1)P(C)C + F (hydrogen fluoride) → CP(C)C(=CCF)C1CC1 + [H][H] (hydrogen)
Broken: C-H in CC=C(C1CC1)P(C)C 352.4, F-H in F (hydrogen fluoride) 570.3
Formed: C-F in CP(C)C(=CCF)C1CC1 394.6, H-H in [H][H] (hydrogen) 435.4
ΔH = 922.7 - 830.0 = 92.7 kJ/mol